## Electron affinities of radicals, computed (isolated molecules, 298.15 K, ±0.02 eV)

| radical | anion | electron affinity (eV) |
| --- | --- | --- |
| [CH2]S(=O)C=C=COC(F)(F)F | [CH2-]S(=O)C=C=COC(F)(F)F | 2.249 |
| [O]C(=O)CCC(O)F | O=C([O-])CCC(O)F | 4.157 |
| O=C(O)[CH]CC(O)F | O=C(O)[CH-]CC(O)F | 2.351 |
| CCC1=NC(c2ccccc2)=C[N]1 | CCc1nc(-c2ccccc2)c[n-]1 | 2.584 |
| [NH]c1ccc(CN(C=O)C[SiH3])cc1 | [NH-]c1ccc(CN(C=O)C[SiH3])cc1 | 2.114 |
| CCCCCCC[O] | CCCCCCC[O-] | 1.874 |
| [CH2]C(=O)[N+](=O)[O-] | [CH2-]C(=O)[N+](=O)[O-] | 3.022 |
| COC(=O)[CH]C(N)(C#N)Cc1ccccc1 | COC(=O)[CH-]C(N)(C#N)Cc1ccccc1 | 2.531 |
| COC(=O)CC([NH])(C#N)Cc1ccccc1 | COC(=O)CC([NH-])(C#N)Cc1ccccc1 | 2.049 |
| NC=COP([O])(=O)O | NC=COP(=O)([O-])O | 3.173 |
| O=C1[C](c2cccs2)CCC1C(F)(F)F | O=C1[C-](c2cccs2)CCC1C(F)(F)F | 2.279 |
| O=C1[C](C(F)(F)F)CCC1c1cccs1 | O=C1[C-](C(F)(F)F)CCC1c1cccs1 | 2.807 |
| CC(C)(CC(F)F)N1c2nc(F)c([S])cc2CC1C(F)(F)F | CC(C)(CC(F)F)N1c2nc(F)c([S-])cc2CC1C(F)(F)F | 2.683 |